# Heats of reaction, computed (gas phase, 298.15 K, machine-learned potential, ±2 kJ/mol)

reaction	heat of reaction (kJ/mol)	Gibbs energy of reaction (kJ/mol)
OB(O)C1C=C1 + hydrogen chloride, Cl ⇌ OB(O)C1CC1Cl	-167.9	-120.8
OB(O)C1C=C1c1ccncc1 + hydrogen bromide, Br ⇌ OB(O)C1CC1(Br)c1ccncc1	-153.1	-104.4
OC1=CC1C1CC1 + water, O ⇌ OC1(O)CC1C1CC1	-161.5	-111.5